# Heats of reaction, computed (gas phase, 298.15 K, ±0.03 eV)

reaction: type; heat of reaction (eV); Gibbs energy of reaction (eV); log10 K
dimethoxyphosphoryloxybenzene (COP(=O)(OC)Oc1ccccc1) + water (O) ⇌ COP(=O)(O)OC + phenol (Oc1ccccc1): hydrolysis of the phosphate; -0.052; -0.128; 2.2
dimethoxyphosphoryloxybenzene (COP(=O)(OC)Oc1ccccc1) + chlorine (ClCl) ⇌ COP(=O)(OC)Oc1cccc(Cl)c1 + hydrogen chloride (Cl): chlorination of the aromatic ring; -1.233; -1.198; 20.3